## Electron affinities of radicals (calculated, isolated molecules, 298.15 K, machine-learned potential, ±2 kJ/mol)

| radical | anion | electron affinity (kJ/mol) |
| --- | --- | --- |
| CC([O])=CS | CC([O-])=CS | 163.8 |
| CC(O)=C[S] | CC(O)=C[S-] | 187.6 |
| CC([S])=Cc1ccc(F)cc1 | CC([S-])=Cc1ccc(F)cc1 | 247.3 |
| CC=C(C)c1ccc([NH])cc1 | CC=C(C)c1ccc([NH-])cc1 | 166.1 |
| CCC(C)=CCC[O] | CCC(C)=CCC[O-] | 193.8 |
| CCC=C(C)[N]C(C)=O | CCC=C(C)[N-]C(C)=O | 218.1 |
| [CH2]C(=O)NC(C)=CCC | [CH2-]C(=O)NC(C)=CCC | 175.5 |